# Proton affinities, computed (gas phase, 298.15 K, ±0.5 kcal/mol)

## OCc1cccc(F)c1

ion formed	atom	proton affinity (kcal/mol)
[OH2+]Cc1cccc(F)c1	O	187.4

## CNc1cccc(C)c1

ion formed	atom	proton affinity (kcal/mol)
C[NH2+]c1cccc(C)c1	N	220.0

## CNc1cccc(F)c1

ion formed	atom	proton affinity (kcal/mol)
C[NH2+]c1cccc(F)c1	N	213.4

## CNc1cccc(N)c1

ion formed	atom	proton affinity (kcal/mol)
C[NH2+]c1cccc(N)c1	N	221.7
CNc1cccc([NH3+])c1	N	216.4

## CNc1cccc(O)c1

ion formed	atom	proton affinity (kcal/mol)
C[NH2+]c1cccc(O)c1	N	218.6
CNc1cccc([OH2+])c1	O	184.1

## SCNc1ccccc1

ion formed	atom	proton affinity (kcal/mol)
SC[NH2+]c1ccccc1	N	214.7

## 3-bromopyridine, Brc1cccnc1

ion formed	atom	proton affinity (kcal/mol)
Brc1ccc[nH+]c1	N	217.2

## 2-propargylpyridine, C#CCc1ccccn1

ion formed	atom	proton affinity (kcal/mol)
C#CCc1cccc[nH+]1	N	227.1

## 3-propargylpyridine, C#CCc1cccnc1

ion formed	atom	proton affinity (kcal/mol)
C#CCc1ccc[nH+]c1	N	225.0

## 3-ethynylpyridine, C#Cc1cccnc1

ion formed	atom	proton affinity (kcal/mol)
C#Cc1ccc[nH+]c1	N	220.3

## C#Cc1cccnc1N

ion formed	atom	proton affinity (kcal/mol)
C#Cc1ccc[nH+]c1N	N	225.0
C#Cc1cccnc1[NH3+]	N	207.8

## C#Cc1cccnc1S

ion formed	atom	proton affinity (kcal/mol)
C#Cc1ccc[nH+]c1S	N	220.1
C#Cc1cccnc1[SH2+]	S	187.6